## Hydration of the carbonyl group with O by substituent, calculated (isolated molecules, 298.15 K, ±3 kJ/mol)

{"substituent": "fluoro", "molecule": "O=C(CF)C(O)Oc1ccccc1", "product": "OC(Oc1ccccc1)C(O)(O)CF", "reaction_enthalpy_kj_per_mol": -46}
{"substituent": "carboxy", "molecule": "O=C(O)CC(=O)C(O)Oc1ccccc1", "product": "O=C(O)CC(O)(O)C(O)Oc1ccccc1", "reaction_enthalpy_kj_per_mol": -42}
{"substituent": "hydroxy", "molecule": "O=C(CO)C(O)Oc1ccccc1", "product": "OCC(O)(O)C(O)Oc1ccccc1", "reaction_enthalpy_kj_per_mol": -42}
{"substituent": "vinyl", "molecule": "C=CCC(=O)C(O)Oc1ccccc1", "product": "C=CCC(O)(O)C(O)Oc1ccccc1", "reaction_enthalpy_kj_per_mol": -40}
{"substituent": "cyanomethyl", "molecule": "N#CCCC(=O)C(O)Oc1ccccc1", "product": "N#CCCC(O)(O)C(O)Oc1ccccc1", "reaction_enthalpy_kj_per_mol": -40}
{"substituent": "2-furyl", "molecule": "O=C(Cc1ccco1)C(O)Oc1ccccc1", "product": "OC(Oc1ccccc1)C(O)(O)Cc1ccco1", "reaction_enthalpy_kj_per_mol": -37}
{"substituent": "H", "molecule": "CC(=O)C(O)Oc1ccccc1", "product": "CC(O)(O)C(O)Oc1ccccc1", "reaction_enthalpy_kj_per_mol": -33}